**Bond lengths and angles, calculated (gas phase, atoms numbered as in the SMILES, hydrogens last)**

COCCC#CC#N:

bond: length (Å)
C1-O2: 1.411
O2-C3: 1.404
C3-C4: 1.521
C4-C5: 1.456
C5#C6: 1.209
C6-C7: 1.374
C7#N8: 1.161

angle: value (degrees)
C1-O2-C3: 111.5
O2-C3-C4: 107.0
C3-C4-C5: 111.4
C4-C5-C6: 178.3
C5-C6-C7: 179.3
C6-C7-N8: 179.9

COCCC#CC(C)=O:

bond: length (Å)
C1-O2: 1.410
O2-C3: 1.406
C3-C4: 1.519
C4-C5: 1.458
C5#C6: 1.209
C6-C7: 1.455
C7-C8: 1.503
C7=O9: 1.212

angle: value (degrees)
C1-O2-C3: 111.5
O2-C3-C4: 107.4
C3-C4-C5: 111.5
C4-C5-C6: 176.8
C5-C6-C7: 178.5
C6-C7-C8: 115.7
C6-C7-O9: 121.2
C8-C7-O9: 123.1

COCCC#CCC(C)=O:

bond: length (Å)
C1-O2: 1.409
O2-C3: 1.408
C3-C4: 1.518
C4-C5: 1.461
C5#C6: 1.206
C6-C7: 1.459
C7-C8: 1.529
C8-C9: 1.503
C8=O10: 1.209

angle: value (degrees)
C1-O2-C3: 111.5
O2-C3-C4: 108.4
C3-C4-C5: 111.5
C4-C5-C6: 176.6
C5-C6-C7: 174.8
C6-C7-C8: 112.6
C7-C8-C9: 117.1
C7-C8-O10: 120.0
C9-C8-O10: 122.9

COCCC#CP(C)C:

bond: length (Å)
C1-O2: 1.409
O2-C3: 1.407
C3-C4: 1.519
C4-C5: 1.460
C5#C6: 1.214
C6-P7: 1.766
P7-C8: 1.838
P7-C9: 1.838

angle: value (degrees)
C1-O2-C3: 111.5
O2-C3-C4: 107.6
C3-C4-C5: 111.5
C4-C5-C6: 178.2
C5-C6-P7: 176.1
C6-P7-C8: 99.3
C6-P7-C9: 99.4
C8-P7-C9: 99.5